Electron affinities of radicals, calculated (isolated molecules, 298.15 K, ±0.5 kcal/mol):

| radical | anion | electron affinity (kcal/mol) |
| --- | --- | --- |
| CN(C)c1[nH]nnc1[NH] | CN(C)c1[nH]nnc1[NH-] | 29.6 |
| CN(C)C1=C(N)N=N[N]1 | CN(C)c1[n-]nnc1N | 51.9 |
| [O]C(Cc1ccncc1)c1ccco1 | [O-]C(Cc1ccncc1)c1ccco1 | 62.8 |
| [C]#CCCC=Cc1ccc(C)cc1 | [C-]#CCCC=Cc1ccc(C)cc1 | 70.2 |